## Vibrations (calculated, gas phase, harmonic)

### CS[C@@H]1C[C@H](CCCc2cc[nH]n2)N(C(=O)OC(C)(C)C)CS1, C16H27N3O2S2

Harmonic vibrations (cm^-1): 22, 26, 27, 38, 41, 56, 70, 79, 96, 105, 125, 136, 160, 163, 193, 209, 215, 237, 243, 260, 275, 278, 287, 323, 340, 352, 355, 371, 408, 421, 436, 446, 461, 487, 498, 507, 547, 588, 645, 659, 666, 681, 712, 720, 724, 762, 771, 795, 798, 802, 852, 868, 886, 892, 926, 939, 940, 944, 946, 970, 977, 981, 984, 990, 1024, 1058, 1059, 1063, 1067, 1071, 1085, 1108, 1129, 1134, 1179, 1184, 1203, 1208, 1214, 1217, 1250, 1267, 1287, 1287, 1296, 1299, 1309, 1314, 1341, 1352, 1354, 1373, 1383, 1394, 1402, 1405, 1413, 1417, 1426, 1451, 1472, 1475, 1480, 1485, 1486, 1492, 1494, 1495, 1496, 1497, 1498, 1500, 1508, 1511, 1533, 1577, 1759, 3033, 3037, 3040, 3042, 3042, 3043, 3047, 3047, 3048, 3051, 3074, 3087, 3101, 3103, 3114, 3116, 3123, 3127, 3131, 3142, 3146, 3157, 3160, 3172, 3257, 3275, 3691
Zero-point energy: 267.2 kcal/mol
Entropy at 298.15 K (vibrations below 60 cm^-1 counted as 60): 701.2 J/(mol K)
Rotational constants (GHz): 0.274, 0.153, 0.112

### c1cnnc(CC[C@@H]2CCN[C@@H]3SCS[C@@H]3C2)c1, C13H19N3S2

Harmonic vibrations (cm^-1): 17, 31, 39, 56, 79, 124, 144, 169, 199, 222, 261, 291, 296, 329, 349, 372, 376, 402, 418, 453, 501, 519, 532, 584, 611, 639, 661, 720, 729, 764, 767, 779, 798, 812, 842, 874, 880, 895, 917, 924, 958, 972, 982, 1011, 1020, 1035, 1065, 1067, 1081, 1095, 1104, 1111, 1112, 1147, 1170, 1184, 1189, 1193, 1206, 1213, 1217, 1232, 1268, 1275, 1280, 1304, 1321, 1344, 1362, 1366, 1376, 1390, 1396, 1402, 1414, 1430, 1465, 1472, 1475, 1484, 1491, 1492, 1499, 1506, 1600, 1630, 3004, 3012, 3017, 3021, 3026, 3042, 3049, 3056, 3058, 3064, 3066, 3078, 3096, 3119, 3136, 3186, 3195, 3212, 3542
Zero-point energy: 195.5 kcal/mol
Entropy at 298.15 K (vibrations below 60 cm^-1 counted as 60): 545.6 J/(mol K)
Rotational constants (GHz): 0.540, 0.222, 0.200